## Isomers, calculated (isolated molecules, 298.15 K)

### C15H17N2O2PS (±1.3 kJ/mol)

{"isomer": "C[P@](CCC[C@H]1Cc2cnncc21)c1cc(C(=O)O)cs1", "enthalpy_above_the_lowest_of_these_kj_per_mol": 0.0}
{"isomer": "C[P@](CCC[C@@H]1Cc2cnncc21)c1cc(C(=O)O)cs1", "enthalpy_above_the_lowest_of_these_kj_per_mol": 4.1}

### C9H12O4 (±2 kJ/mol)

{"isomer": "O=C(O)CCC(=O)C(=O)CC1CC1", "enthalpy_above_the_lowest_of_these_kj_per_mol": 0.0}
{"isomer": "C=C(C)CC(=O)C(=O)CC(=O)OC", "enthalpy_above_the_lowest_of_these_kj_per_mol": 14.4}
{"isomer": "COC(=O)[C@H](C=O)/C=C/CC(C)=O", "enthalpy_above_the_lowest_of_these_kj_per_mol": 32.3}
{"isomer": "C=CO[C@H](/C=C/C(C)=O)CC(=O)O", "enthalpy_above_the_lowest_of_these_kj_per_mol": 39.9}
{"isomer": "CC(=O)OCC(=O)C(=O)CC1CC1", "enthalpy_above_the_lowest_of_these_kj_per_mol": 48.3}
{"isomer": "C=C[C@H](O/C=C/CC(=O)O)C(C)=O", "enthalpy_above_the_lowest_of_these_kj_per_mol": 55.1}
{"isomer": "C=CO[C@H](/C=C/C(=O)OC)C(C)=O", "enthalpy_above_the_lowest_of_these_kj_per_mol": 86.8}
{"isomer": "C=C[C@H](O/C=C/C(C)=O)C(=O)OC", "enthalpy_above_the_lowest_of_these_kj_per_mol": 92.4}
{"isomer": "C=CO[C@H](/C=C/C(C)=O)C(=O)OC", "enthalpy_above_the_lowest_of_these_kj_per_mol": 101.2}
{"isomer": "C=CO[C@H](/C=C/CC(=O)O)[C@@H]1CO1", "enthalpy_above_the_lowest_of_these_kj_per_mol": 169.7}
{"isomer": "C=CO[C@H](/C=C\\OC(C)=O)[C@H]1CO1", "enthalpy_above_the_lowest_of_these_kj_per_mol": 203.9}
{"isomer": "C=C[C@H](O/C=C\\OC(C)=O)[C@@H]1CO1", "enthalpy_above_the_lowest_of_these_kj_per_mol": 218.0}

### C12H14BClO2 (±1.1 kJ/mol)

{"isomer": "OB(O)[C@H]1C=CCC[C@@H]1c1ccc(Cl)cc1", "enthalpy_above_the_lowest_of_these_kj_per_mol": 0.0}
{"isomer": "OB(O)[C@H]1C=CCC[C@H]1c1ccc(Cl)cc1", "enthalpy_above_the_lowest_of_these_kj_per_mol": 5.5}

### C3H7O5P (±1.7 kJ/mol)

{"isomer": "O=C(O)CCP(=O)(O)O", "enthalpy_above_the_lowest_of_these_kj_per_mol": 0.0}
{"isomer": "CC(=O)OCP(=O)(O)O", "enthalpy_above_the_lowest_of_these_kj_per_mol": 53.2}
{"isomer": "CO[P@](=O)(O)OCC=O", "enthalpy_above_the_lowest_of_these_kj_per_mol": 99.7}

### C12H20OSi (±1 kJ/mol)

{"isomer": "C=C[C@H](OC/C=C\\C#CC)[Si](C)(C)C", "enthalpy_above_the_lowest_of_these_kj_per_mol": 0.0}
{"isomer": "C=C[C@H](OC/C=C/C#CC)[Si](C)(C)C", "enthalpy_above_the_lowest_of_these_kj_per_mol": 1.8}

### C19H19N2OP (±1.4 kJ/mol)

{"isomer": "COc1c(/C=C/c2ccnnc2)cc(P(C)C)c2ccccc12", "enthalpy_above_the_lowest_of_these_kj_per_mol": 0.0}
{"isomer": "COc1c(/C=C\\c2ccnnc2)cc(P(C)C)c2ccccc12", "enthalpy_above_the_lowest_of_these_kj_per_mol": 7.7}